**Conformers, computed (gas phase, atoms numbered as in the SMILES, hydrogens last, ±0.1 kcal/mol)**

**CC#CC[C@@H](F)Cl**

{"conformer": "1", "shape": "C3-C4-C5-F6 173°", "relative_energy_kcal_per_mol": 0.00}
{"conformer": "2", "shape": "C3-C4-C5-F6 65°", "relative_energy_kcal_per_mol": 0.03}
{"conformer": "3", "shape": "C3-C4-C5-F6 -60°", "relative_energy_kcal_per_mol": 1.01}

**CC#CC[C@@H]([SiH3])Cl**

{"conformer": "1", "shape": "C3-C4-C5-Si6 63°", "relative_energy_kcal_per_mol": 0.00}
{"conformer": "2", "shape": "C3-C4-C5-Si6 -52°", "relative_energy_kcal_per_mol": 0.69}
{"conformer": "3", "shape": "C3-C4-C5-Si6 177°", "relative_energy_kcal_per_mol": 0.93}

**CC(=O)[C@@H](Cl)Cc1ccc(Cl)cc1**

{"conformer": "1", "shape": "C1-C2-C4-Cl5 -18°; C2-C4-C6-C7 -57°; C4-C6-C7-C8 90°", "relative_energy_kcal_per_mol": 0.00}
{"conformer": "2", "shape": "C1-C2-C4-Cl5 80°; C2-C4-C6-C7 72°; C4-C6-C7-C8 83°", "relative_energy_kcal_per_mol": 0.07}
{"conformer": "3", "shape": "C1-C2-C4-Cl5 -35°; C2-C4-C6-C7 170°; C4-C6-C7-C8 97°", "relative_energy_kcal_per_mol": 0.97}

**CC(=O)[C@@H](Cl)Cc1ccncc1**

{"conformer": "1", "shape": "C1-C2-C4-Cl5 79°; C2-C4-C6-C7 74°; C4-C6-C7-C8 85°", "relative_energy_kcal_per_mol": 0.00}
{"conformer": "2", "shape": "C1-C2-C4-Cl5 -17°; C2-C4-C6-C7 -57°; C4-C6-C7-C8 90°", "relative_energy_kcal_per_mol": 0.01}
{"conformer": "3", "shape": "C1-C2-C4-Cl5 63°; C2-C4-C6-C7 175°; C4-C6-C7-C8 103°", "relative_energy_kcal_per_mol": 0.78}
{"conformer": "4", "shape": "C1-C2-C4-Cl5 -31°; C2-C4-C6-C7 172°; C4-C6-C7-C8 -78°", "relative_energy_kcal_per_mol": 0.85}
{"conformer": "5", "shape": "C1-C2-C4-Cl5 -70°; C2-C4-C6-C7 55°; C4-C6-C7-C8 -146°", "relative_energy_kcal_per_mol": 1.64}